Reaction thermochemistry (calculated, isolated molecules, 298.15 K, ±0.7 kcal/mol)

{"reaction": "CN=C(C)OC + Cc1ccncc1 ⇌ COC(C)=NCc1ccncc1 + methane (C)", "delta_h_kcal_per_mol": -4.0, "delta_g_kcal_per_mol": -0.5}
{"reaction": "COC(CCl)=NCc1ccncc1 + hydrogen chloride (Cl) ⇌ COC(C)=NCc1ccncc1 + chlorine (ClCl)", "delta_h_kcal_per_mol": 21.0, "delta_g_kcal_per_mol": 20.1}
{"reaction": "CC(=NCc1ccncc1)OCCl + hydrogen chloride (Cl) ⇌ COC(C)=NCc1ccncc1 + chlorine (ClCl)", "delta_h_kcal_per_mol": 29.4, "delta_g_kcal_per_mol": 28.5}
{"reaction": "COC(C)=NCc1ccncc1[N+](=O)[O-] + water (O) ⇌ COC(C)=NCc1ccncc1 + nitric acid (O[N+](=O)[O-])", "delta_h_kcal_per_mol": 27.9, "delta_g_kcal_per_mol": 26.0}
{"reaction": "COC(C)=NCc1ccnc(Cl)c1 + hydrogen chloride (Cl) ⇌ COC(C)=NCc1ccncc1 + chlorine (ClCl)", "delta_h_kcal_per_mol": 30.8, "delta_g_kcal_per_mol": 30.1}
{"reaction": "COC(C)=NCc1ccncc1Cl + hydrogen chloride (Cl) ⇌ COC(C)=NCc1ccncc1 + chlorine (ClCl)", "delta_h_kcal_per_mol": 30.0, "delta_g_kcal_per_mol": 29.2}
{"reaction": "COC(C)=NCc1ccnc([N+](=O)[O-])c1 + water (O) ⇌ COC(C)=NCc1ccncc1 + nitric acid (O[N+](=O)[O-])", "delta_h_kcal_per_mol": 29.6, "delta_g_kcal_per_mol": 28.1}
{"reaction": "COC(C)NCc1ccncc1 ⇌ COC(C)=NCc1ccncc1 + hydrogen ([H][H])", "delta_h_kcal_per_mol": 12.6, "delta_g_kcal_per_mol": 3.9}
{"reaction": "COC(=NCN)C(Cl)B(O)O + hydrogen chloride (Cl) ⇌ COC(CB(O)O)=NCN + chlorine (ClCl)", "delta_h_kcal_per_mol": 20.5, "delta_g_kcal_per_mol": 21.0}
{"reaction": "COC(CB(O)O)=NC(N)Cl + hydrogen chloride (Cl) ⇌ COC(CB(O)O)=NCN + chlorine (ClCl)", "delta_h_kcal_per_mol": 34.2, "delta_g_kcal_per_mol": 33.6}
{"reaction": "CB(O)O + COC(C)=NCN ⇌ COC(CB(O)O)=NCN + methane (C)", "delta_h_kcal_per_mol": -7.7, "delta_g_kcal_per_mol": -2.9}
{"reaction": "COC(CB(O)O)NCN ⇌ COC(CB(O)O)=NCN + hydrogen ([H][H])", "delta_h_kcal_per_mol": 9.8, "delta_g_kcal_per_mol": 1.9}